Electron affinities of radicals, computed (isolated molecules, 298.15 K, machine-learned potential, ±0.6 kcal/mol):

| radical | anion | electron affinity (kcal/mol) |
| --- | --- | --- |
| [CH2]C(=O)NCC(=O)c1cccc(NC(C)=O)c1 | [CH2-]C(=O)NCC(=O)c1cccc(NC(C)=O)c1 | 48.2 |
| CC(=O)[N]CC(=O)c1cccc(NC(C)=O)c1 | CC(=O)[N-]CC(=O)c1cccc(NC(C)=O)c1 | 73.5 |
| CC(=O)N[CH]C(=O)c1cccc(NC(C)=O)c1 | CC(=O)N[CH-]C(=O)c1cccc(NC(C)=O)c1 | 50.8 |
| CC(=O)[N]c1cccc(C(=O)CNC(C)=O)c1 | CC(=O)[N-]c1cccc(C(=O)CNC(C)=O)c1 | 72.1 |
| [CH2]C(=O)Nc1cccc(C(=O)CNC(C)=O)c1 | [CH2-]C(=O)Nc1cccc(C(=O)CNC(C)=O)c1 | 52.2 |
| [CH2]C(=O)NCC(=O)c1cccc(OC(C)=O)c1 | [CH2-]C(=O)NCC(=O)c1cccc(OC(C)=O)c1 | 44.7 |
| CC(=O)[N]CC(=O)c1cccc(OC(C)=O)c1 | CC(=O)[N-]CC(=O)c1cccc(OC(C)=O)c1 | 75.4 |
| CC(=O)N[CH]C(=O)c1cccc(OC(C)=O)c1 | CC(=O)N[CH-]C(=O)c1cccc(OC(C)=O)c1 | 50.0 |
| [CH2]C(=O)Oc1cccc(C(=O)CNC(C)=O)c1 | [CH2-]C(=O)Oc1cccc(C(=O)CNC(C)=O)c1 | 64.0 |
| [CH2]C(=O)NCC(=O)c1cccc(S(C)(=O)=O)c1 | [CH2-]C(=O)NCC(=O)c1cccc(S(C)(=O)=O)c1 | 56.9 |
| CC(=O)[N]CC(=O)c1cccc(S(C)(=O)=O)c1 | CC(=O)[N-]CC(=O)c1cccc(S(C)(=O)=O)c1 | 80.4 |
| CC(=O)N[CH]C(=O)c1cccc(S(C)(=O)=O)c1 | CC(=O)N[CH-]C(=O)c1cccc(S(C)(=O)=O)c1 | 55.7 |
| [CH2]S(=O)(=O)c1cccc(C(=O)CNC(C)=O)c1 | [CH2-]S(=O)(=O)c1cccc(C(=O)CNC(C)=O)c1 | 62.5 |
| [CH2]C(=O)NCC(=O)c1ccccc1 | [CH2-]C(=O)NCC(=O)c1ccccc1 | 43.6 |
| CC(=O)[N]CC(=O)c1ccccc1 | CC(=O)[N-]CC(=O)c1ccccc1 | 73.4 |
| CC(=O)N[CH]C(=O)c1ccccc1 | CC(=O)N[CH-]C(=O)c1ccccc1 | 47.6 |
| [CH2]C(=O)Nc1cccc(C(=O)CBr)c1 | [CH2-]C(=O)Nc1cccc(C(=O)CBr)c1 | 53.1 |
| CC(=O)[N]c1cccc(C(=O)CBr)c1 | CC(=O)[N-]c1cccc(C(=O)CBr)c1 | 72.0 |
| CC(=O)Nc1cccc(C(=O)[CH]Br)c1 | CC(=O)Nc1cccc(C(=O)[CH-]Br)c1 | 57.8 |
| [CH2]C(=O)Nc1cccc(C(=O)CC#N)c1 | [CH2-]C(=O)Nc1cccc(C(=O)CC#N)c1 | 56.7 |
| CC(=O)[N]c1cccc(C(=O)CC#N)c1 | CC(=O)[N-]c1cccc(C(=O)CC#N)c1 | 76.1 |
| CC(=O)Nc1cccc(C(=O)[CH]C#N)c1 | CC(=O)Nc1cccc(C(=O)[CH-]C#N)c1 | 71.1 |